A relaxed molecule, computed positions (Å). Atoms in the order of the SMILES, hydrogens last

12
C2H5BO3S
O 0.660 1.627 -1.077
C 1.123 0.734 -0.400
S 2.818 0.883 0.111
C 0.347 -0.493 -0.007
B -1.220 -0.259 0.135
O -1.864 0.789 -0.423
O -1.912 -1.197 0.837
H 2.885 -0.270 0.784
H 0.757 -0.962 0.884
H 0.492 -1.214 -0.820
H -1.235 1.367 -0.875
H -2.851 -1.003 0.852

Bonds of each atom but hydrogen, with their lengths:
O1: C2 1.212
C2: O1 1.212, S3 1.777, C4 1.504
S3: C2 1.777, H8 1.337
C4: C2 1.504, B5 1.591, H9 1.087, H10 1.096
B5: C4 1.591, O6 1.351, O7 1.361
O6: B5 1.351, H11 0.966
O7: B5 1.361, H12 0.959

Double bond: O1=C2

SMILES: O=C(S)CB(O)O